Computed proton affinities of CC(=O)OCC(=O)S(C)(=O)=O (gas phase, 298.15 K, ±0.5 kcal/mol):

| ion formed | atom | proton affinity (kcal/mol) |
| --- | --- | --- |
| CC(=O)OCC(=O)S(C)(=O)=[OH+] | O | 196.9 |
| CC(=[OH+])OCC(=O)S(C)(=O)=O | O | 196.6 |